## Computed conformers (isolated molecules, atoms numbered as in the SMILES, hydrogens last, ±0.4 kJ/mol)

### COc1ccc(CC(=O)N(C)CC#N)cc1

conformer: shape | energy above the lowest (kJ/mol)
- 1: C1-O2-C3-C4 0°; C5-C6-C7-C8 -36°; C6-C7-C8-O9 107°; C7-C8-N10-C11 12°; C8-N10-C12-C13 -89° | 0.00
- 2: C1-O2-C3-C4 179°; C5-C6-C7-C8 -41°; C6-C7-C8-O9 106°; C7-C8-N10-C11 12°; C8-N10-C12-C13 -93° | 1.77
- 3: C1-O2-C3-C4 1°; C5-C6-C7-C8 136°; C6-C7-C8-O9 103°; C7-C8-N10-C11 -8°; C8-N10-C12-C13 107° | 2.49
- 4: C1-O2-C3-C4 0°; C5-C6-C7-C8 135°; C6-C7-C8-O9 105°; C7-C8-N10-C11 7°; C8-N10-C12-C13 128° | 2.63
- 5: C1-O2-C3-C4 1°; C5-C6-C7-C8 134°; C6-C7-C8-O9 105°; C7-C8-N10-C11 5°; C8-N10-C12-C13 125° | 2.64

### COCC(=O)/C=C/CS(C)(=O)=O

- 1: C1-O2-C3-C4 178°; O2-C3-C4-O5 173°; C3-C4-C6-C7 -176°; C6-C7-C8-S9 120°; C7-C8-S9-C10 -62° | 0.00
- 2: C1-O2-C3-C4 -179°; O2-C3-C4-O5 132°; C3-C4-C6-C7 -15°; C6-C7-C8-S9 -124°; C7-C8-S9-C10 58° | 0.74
- 3: C1-O2-C3-C4 -74°; O2-C3-C4-O5 161°; C3-C4-C6-C7 171°; C6-C7-C8-S9 88°; C7-C8-S9-C10 60° | 0.79
- 4: C1-O2-C3-C4 -67°; O2-C3-C4-O5 134°; C3-C4-C6-C7 -7°; C6-C7-C8-S9 115°; C7-C8-S9-C10 -67° | 1.24
- 5: C1-O2-C3-C4 -73°; O2-C3-C4-O5 151°; C3-C4-C6-C7 -179°; C6-C7-C8-S9 120°; C7-C8-S9-C10 -64° | 1.50

### COCC(=O)/C=C\CS(C)(=O)=O

- 1: C1-O2-C3-C4 178°; O2-C3-C4-O5 175°; C3-C4-C6-C7 -160°; C6-C7-C8-S9 -108°; C7-C8-S9-C10 68° | 0.00
- 2: C1-O2-C3-C4 -73°; O2-C3-C4-O5 153°; C3-C4-C6-C7 163°; C6-C7-C8-S9 108°; C7-C8-S9-C10 -69° | 0.48
- 3: C1-O2-C3-C4 72°; O2-C3-C4-O5 -148°; C3-C4-C6-C7 165°; C6-C7-C8-S9 106°; C7-C8-S9-C10 -69° | 1.67
- 4: C1-O2-C3-C4 -75°; O2-C3-C4-O5 1°; C3-C4-C6-C7 -168°; C6-C7-C8-S9 -106°; C7-C8-S9-C10 69° | 3.15

### COC[C@@H](C)OC(=O)CS

- 1: C1-O2-C3-C4 -77°; O2-C3-C4-C5 -172°; C3-C4-O6-C7 102°; C4-O6-C7-O8 13°; O6-C7-C9-S10 92° | 0.00
- 2: C1-O2-C3-C4 176°; O2-C3-C4-C5 63°; C3-C4-O6-C7 82°; C4-O6-C7-O8 3°; O6-C7-C9-S10 74° | 0.20
- 3: C1-O2-C3-C4 179°; O2-C3-C4-C5 172°; C3-C4-O6-C7 151°; C4-O6-C7-O8 3°; O6-C7-C9-S10 -155° | 0.56
- 4: C1-O2-C3-C4 177°; O2-C3-C4-C5 62°; C3-C4-O6-C7 85°; C4-O6-C7-O8 -2°; O6-C7-C9-S10 152° | 0.85
- 5: C1-O2-C3-C4 179°; O2-C3-C4-C5 63°; C3-C4-O6-C7 154°; C4-O6-C7-O8 1°; O6-C7-C9-S10 -155° | 1.37

### CC(=O)NS(=O)(=O)c1oc(Cl)c(C#C[Si](C)(C)CCN)c1NO

- 1: C1-C2-N4-S5 -17°; C2-N4-S5-O6 44°; N4-S5-C8-O9 97°; C14-Si15-C18-C19 -69°; Si15-C18-C19-N20 69°; hydrogen bond N22-H···N20 2.04 Å; hydrogen bond O23-H···O7 2.11 Å | 0.00
- 2: C1-C2-N4-S5 -12°; C2-N4-S5-O6 34°; N4-S5-C8-O9 55°; C14-Si15-C18-C19 73°; Si15-C18-C19-N20 -60°; hydrogen bond N22-H···N20 2.12 Å; hydrogen bond O23-H···O7 1.96 Å | 9.67
- 3: C1-C2-N4-S5 8°; C2-N4-S5-O6 -168°; N4-S5-C8-O9 -72°; C14-Si15-C18-C19 158°; Si15-C18-C19-N20 54°; hydrogen bond N22-H···O6 2.15 Å | 15.13
- 4: C1-C2-N4-S5 4°; C2-N4-S5-O6 -174°; N4-S5-C8-O9 65°; C14-Si15-C18-C19 -178°; Si15-C18-C19-N20 -180°; hydrogen bond N22-H···O7 2.14 Å | 16.82
- 5: C1-C2-N4-S5 -10°; C2-N4-S5-O6 35°; N4-S5-C8-O9 72°; C14-Si15-C18-C19 56°; Si15-C18-C19-N20 176°; hydrogen bond N22-H···O7 2.15 Å | 17.28

### C#CCCC(=O)SCOC

- 1: C2-C3-C4-C5 -65°; C3-C4-C5-O6 -48°; C4-C5-S7-C8 -179°; C5-S7-C8-O9 100°; S7-C8-O9-C10 -72° | 0.00
- 2: C2-C3-C4-C5 -64°; C3-C4-C5-O6 -51°; C4-C5-S7-C8 -178°; C5-S7-C8-O9 100°; S7-C8-O9-C10 -72° | 0.05
- 3: C2-C3-C4-C5 -179°; C3-C4-C5-O6 1°; C4-C5-S7-C8 -179°; C5-S7-C8-O9 100°; S7-C8-O9-C10 -72° | 0.77
- 4: C2-C3-C4-C5 -68°; C3-C4-C5-O6 -38°; C4-C5-S7-C8 177°; C5-S7-C8-O9 -100°; S7-C8-O9-C10 72° | 1.94